Bond lengths and angles (computed, isolated molecules, atoms numbered as in the SMILES, hydrogens last)

C=C[C@]1(C(F)(F)NC(C)=O)O[C@H](C)CC[C@@H]1C(F)F

bond	length (Å)
C1=C2	1.330
C2-C3	1.508
C3-C4	1.550
C4-F5	1.358
C4-F6	1.363
C4-N7	1.406
N7-C8	1.383
C8-C9	1.508
C8=O10	1.207
C3-O11	1.418
O11-C12	1.438
C12-C13	1.508
C12-C14	1.526
C14-C15	1.531
C15-C16	1.526
C16-C17	1.517
C17-F18	1.362
C17-F19	1.360
C16-C3	1.550

angle	value (degrees)
C1-C2-C3	123.9
C2-C3-C4	108.2
C2-C3-O11	107.4
C2-C3-C16	112.4
C4-C3-O11	107.3
C4-C3-C16	110.9
O11-C3-C16	110.5
C3-C4-F5	109.2
C3-C4-F6	110.1
C3-C4-N7	110.2
F5-C4-F6	105.0
F5-C4-N7	111.2
F6-C4-N7	111.0
C4-N7-C8	123.9

C=C[C@]1(C(F)(F)NC(C)=O)O[C@@H](C)CC[C@H]1C(F)F

bond	length (Å)
C1=C2	1.330
C2-C3	1.519
C3-C4	1.548
C4-F5	1.367
C4-F6	1.352
C4-N7	1.409
N7-C8	1.392
C8-C9	1.502
C8=O10	1.211
C3-O11	1.422
O11-C12	1.435
C12-C13	1.509
C12-C14	1.516
C14-C15	1.523
C15-C16	1.535
C16-C17	1.528
C17-F18	1.357
C17-F19	1.365
C16-C3	1.547

angle	value (degrees)
C1-C2-C3	126.7
C2-C3-C4	106.5
C2-C3-O11	110.1
C2-C3-C16	111.8
C4-C3-O11	102.8
C4-C3-C16	114.6
O11-C3-C16	110.6
C3-C4-F5	110.6
C3-C4-F6	108.8
C3-C4-N7	110.5
F5-C4-F6	105.4
F5-C4-N7	110.3
F6-C4-N7	111.1
C4-N7-C8	126.1

C=C[C@]1(C(F)(F)NC(C)=O)O[C@@H](C)CC[C@@H]1C(F)F

bond	length (Å)
C1=C2	1.330
C2-C3	1.512
C3-C4	1.550
C4-F5	1.363
C4-F6	1.361
C4-N7	1.407
N7-C8	1.395
C8-C9	1.502
C8=O10	1.210
C3-O11	1.421
O11-C12	1.436
C12-C13	1.509
C12-C14	1.514
C14-C15	1.520
C15-C16	1.529
C16-C17	1.519
C17-F18	1.363
C17-F19	1.363
C16-C3	1.550

angle	value (degrees)
C1-C2-C3	123.2
C2-C3-C4	108.5
C2-C3-O11	112.9
C2-C3-C16	113.2
C4-C3-O11	101.5
C4-C3-C16	111.7
O11-C3-C16	108.5
C3-C4-F5	109.3
C3-C4-F6	109.4
C3-C4-N7	111.4
F5-C4-F6	104.6
F5-C4-N7	110.6
F6-C4-N7	111.4
C4-N7-C8	125.9

C#CCN[C@H](SC)C(=O)O

bond	length (Å)
C1#C2	1.206
C2-C3	1.471
C3-N4	1.456
N4-C5	1.436
C5-S6	1.817
S6-C7	1.803
C5-C8	1.531
C8=O9	1.199
C8-O10	1.336

angle	value (degrees)
C1-C2-C3	177.2
C2-C3-N4	114.2
C3-N4-C5	114.0
N4-C5-S6	112.6
N4-C5-C8	109.0
S6-C5-C8	112.6
C5-S6-C7	99.0
C5-C8-O9	122.2
C5-C8-O10	115.7
O9-C8-O10	122.0

CC(=O)C[C@H]1C(=O)OC[C@H]1C(C)(C)C

bond	length (Å)
C1-C2	1.500
C2=O3	1.211
C2-C4	1.526
C4-C5	1.518
C5-C6	1.513
C6=O7	1.199
C6-O8	1.348
O8-C9	1.442
C9-C10	1.537
C10-C11	1.547
C11-C12	1.529
C11-C13	1.532
C11-C14	1.533
C10-C5	1.541

angle	value (degrees)
C1-C2-O3	122.8
C1-C2-C4	116.9
O3-C2-C4	120.3
C2-C4-C5	109.8
C4-C5-C6	110.9
C4-C5-C10	124.3
C6-C5-C10	102.9
C5-C6-O7	127.7
C5-C6-O8	109.2
O7-C6-O8	123.1
C6-O8-C9	109.2
O8-C9-C10	106.6
C9-C10-C11	113.5
C9-C10-C5	97.8

ClC1CCCCC1

bond	length (Å)
Cl1-C2	1.797
C2-C3	1.517
C3-C4	1.528
C4-C5	1.525
C5-C6	1.525
C6-C7	1.528
C7-C2	1.517

angle	value (degrees)
Cl1-C2-C3	109.8
Cl1-C2-C7	109.8
C3-C2-C7	111.9
C2-C3-C4	110.2
C3-C4-C5	111.1
C4-C5-C6	110.7
C5-C6-C7	111.0
C6-C7-C2	110.2